Calculated positions (Å), a relaxed molecule. Atoms in the order of the SMILES, hydrogens last

Positions:
C1 1.079 2.879 -0.091
C2 1.807 2.139 0.741
C3 1.378 0.824 1.330
N4 0.056 0.434 0.895
C5 -0.508 -0.655 1.527
C6 -1.587 -1.357 1.145
N7 -2.369 -1.131 -0.012
C8 -1.926 -0.819 -1.255
C9 -2.993 -0.685 -2.312
O10 -0.741 -0.661 -1.524
C11 2.471 -0.209 1.004
C12 2.370 -0.916 -0.318
O13 3.367 -0.406 1.795
H14 1.465 3.811 -0.479
H15 0.083 2.587 -0.390
H16 2.799 2.461 1.033
H17 1.378 0.917 2.419
H18 -0.057 0.386 -0.114
H19 -0.046 -0.949 2.461
H20 -1.949 -2.146 1.783
H21 -3.355 -1.299 0.079
H22 -2.876 0.279 -2.799
H23 -4.004 -0.771 -1.922
H24 -2.831 -1.457 -3.061
H25 1.500 -1.572 -0.327
H26 2.215 -0.193 -1.119
H27 3.275 -1.489 -0.491

Bonds of each atom but hydrogen, with their lengths:
C1: C2 1.330, H14 1.081, H15 1.080
C2: C1 1.330, C3 1.503, H16 1.083
C3: C2 1.503, N4 1.445, C11 1.539, H17 1.093
N4: C3 1.445, C5 1.380, H18 1.016
C5: N4 1.380, C6 1.343, H19 1.083
C6: C5 1.343, N7 1.415, H20 1.077
N7: C6 1.415, C8 1.356, H21 1.004
C8: N7 1.356, C9 1.508, O10 1.225
C9: C8 1.508, H22 1.086, H23 1.087, H24 1.088
O10: C8 1.225
C11: C3 1.539, C12 1.503, O13 1.211
C12: C11 1.503, H25 1.090, H26 1.090, H27 1.085
O13: C11 1.211

Double bonds: C1=C2, C5=C6, C8=O10, C11=O13

SMILES: C=C[C@@H](N/C=C\NC(C)=O)C(C)=O